# Conformers, computed (isolated molecules, atoms numbered as in the SMILES, hydrogens last, ±0.004 eV)

## C[C@@](N)(O)Cc1ccc(F)cc1

| conformer | shape | energy above the lowest (eV) |
| --- | --- | --- |
| 1 | C1-C2-N3-H16 179°; C1-C2-O4-H18 179°; C1-C2-C5-C6 -178°; C2-C5-C6-C7 87° | 0.000 |
| 2 | C1-C2-N3-H16 58°; C1-C2-O4-H18 62°; C1-C2-C5-C6 -64°; C2-C5-C6-C7 92° | 0.032 |
| 3 | C1-C2-N3-H16 175°; C1-C2-O4-H18 -62°; C1-C2-C5-C6 174°; C2-C5-C6-C7 80° | 0.049 |
| 4 | C1-C2-N3-H16 49°; C1-C2-O4-H18 -166°; C1-C2-C5-C6 65°; C2-C5-C6-C7 89° | 0.057 |

## Cc1cc(Br)cc(/N=C\N(CNC(C)C)C(=O)c2nsc(F)n2)c1

| conformer | shape | energy above the lowest (eV) |
| --- | --- | --- |
| 1 | C6-C7-N8-C9 56°; N8-C9-N10-C11 54°; C9-N10-C11-N12 -154°; N10-C11-N12-C13 65°; C11-N12-C13-C14 -159°; hydrogen bond N12-H···O17 2.20 Å | 0.000 |
| 2 | C6-C7-N8-C9 116°; N8-C9-N10-C11 -41°; C9-N10-C11-N12 121°; N10-C11-N12-C13 178°; C11-N12-C13-C14 -79° | 0.003 |
| 3 | C6-C7-N8-C9 -105°; N8-C9-N10-C11 20°; C9-N10-C11-N12 69°; N10-C11-N12-C13 -171°; C11-N12-C13-C14 173° | 0.008 |
| 4 | C6-C7-N8-C9 -125°; N8-C9-N10-C11 45°; C9-N10-C11-N12 83°; N10-C11-N12-C13 -169°; C11-N12-C13-C14 75° | 0.039 |
| 5 | C6-C7-N8-C9 129°; N8-C9-N10-C11 -34°; C9-N10-C11-N12 -125°; N10-C11-N12-C13 96°; C11-N12-C13-C14 -66° | 0.051 |

## CC(C)N1CCC[C@@H]1C(=O)Nc1n[nH]c(C(F)(F)F)n1

| conformer | shape | energy above the lowest (eV) |
| --- | --- | --- |
| 1 | C1-C2-N4-C5 54°; C7-C8-C9-O10 83°; C8-C9-N11-C12 -178°; C9-N11-C12-N13 149°; N14-C15-C16-F17 122°; hydrogen bond N11-H···N4 2.11 Å | 0.000 |
| 2 | C1-C2-N4-C5 66°; C7-C8-C9-O10 73°; C8-C9-N11-C12 -180°; C9-N11-C12-N13 -1°; N14-C15-C16-F17 122°; hydrogen bond N11-H···N4 2.07 Å | 0.001 |
| 3 | C1-C2-N4-C5 -70°; C7-C8-C9-O10 73°; C8-C9-N11-C12 -179°; C9-N11-C12-N13 -3°; N14-C15-C16-F17 125°; hydrogen bond N11-H···N4 2.08 Å | 0.002 |
| 4 | C1-C2-N4-C5 -59°; C7-C8-C9-O10 71°; C8-C9-N11-C12 178°; C9-N11-C12-N13 -171°; N14-C15-C16-F17 119°; hydrogen bond N11-H···N4 2.06 Å | 0.065 |

## C=CO[C@@H](/C=C\F)CC#N

| conformer | shape | energy above the lowest (eV) |
| --- | --- | --- |
| 1 | C1-C2-O3-C4 2°; C2-O3-C4-C5 76°; O3-C4-C5-C6 -127°; O3-C4-C8-C9 -66° | 0.000 |
| 2 | C1-C2-O3-C4 1°; C2-O3-C4-C5 77°; O3-C4-C5-C6 -128°; O3-C4-C8-C9 178° | 0.005 |
| 3 | C1-C2-O3-C4 0°; C2-O3-C4-C5 160°; O3-C4-C5-C6 -130°; O3-C4-C8-C9 174° | 0.051 |
| 4 | C1-C2-O3-C4 -170°; C2-O3-C4-C5 69°; O3-C4-C5-C6 -116°; O3-C4-C8-C9 -67° | 0.064 |
| 5 | C1-C2-O3-C4 151°; C2-O3-C4-C5 164°; O3-C4-C5-C6 -135°; O3-C4-C8-C9 -63° | 0.100 |

## C#Cc1ccc(C(C)=O)nc1

| conformer | shape | energy above the lowest (eV) |
| --- | --- | --- |
| 1 | C5-C6-C7-C8 -179° | 0.000 |
| 2 | C5-C6-C7-C8 0° | 0.251 |

## COC[C@@H](C)c1nccnc1OC(F)(F)F

| conformer | shape | energy above the lowest (eV) |
| --- | --- | --- |
| 1 | C1-O2-C3-C4 179°; O2-C3-C4-C5 178°; C3-C4-C6-N7 -71°; N10-C11-O12-C13 5°; C11-O12-C13-F14 177° | 0.000 |
| 2 | C1-O2-C3-C4 -179°; O2-C3-C4-C5 65°; C3-C4-C6-N7 -25°; N10-C11-O12-C13 2°; C11-O12-C13-F14 61° | 0.018 |
| 3 | C1-O2-C3-C4 -179°; O2-C3-C4-C5 -64°; C3-C4-C6-N7 -107°; N10-C11-O12-C13 4°; C11-O12-C13-F14 60° | 0.044 |
| 4 | C1-O2-C3-C4 177°; O2-C3-C4-C5 -170°; C3-C4-C6-N7 129°; N10-C11-O12-C13 -10°; C11-O12-C13-F14 -175° | 0.048 |
| 5 | C1-O2-C3-C4 -68°; O2-C3-C4-C5 -168°; C3-C4-C6-N7 121°; N10-C11-O12-C13 -6°; C11-O12-C13-F14 65° | 0.067 |